Bond lengths and angles, computed (isolated molecules, atoms numbered as in the SMILES, hydrogens last):

**COC[C@H](Cl)CCF**

bond,length (Å)
C1-O2,1.410
O2-C3,1.407
C3-C4,1.515
C4-Cl5,1.795
C4-C6,1.515
C6-C7,1.508
C7-F8,1.391

angle,value (degrees)
C1-O2-C3,111.5
O2-C3-C4,107.7
C3-C4-Cl5,107.0
C3-C4-C6,112.6
Cl5-C4-C6,110.5
C4-C6-C7,113.5
C6-C7-F8,109.4

**COC[C@H](Cl)COC(F)(F)F**

bond,length (Å)
C1-O2,1.412
O2-C3,1.407
C3-C4,1.515
C4-Cl5,1.784
C4-C6,1.508
C6-O7,1.433
O7-C8,1.337
C8-F9,1.338
C8-F10,1.339
C8-F11,1.320

angle,value (degrees)
C1-O2-C3,111.5
O2-C3-C4,106.8
C3-C4-Cl5,108.4
C3-C4-C6,113.1
Cl5-C4-C6,110.8
C4-C6-O7,107.8
C6-O7-C8,115.0
O7-C8-F9,112.6
O7-C8-F10,112.6
O7-C8-F11,108.4
F9-C8-F10,106.5
F9-C8-F11,108.4
F10-C8-F11,108.3

**COC[C@H](Cl)Cc1ccccc1**

bond,length (Å)
C1-O2,1.411
O2-C3,1.410
C3-C4,1.514
C4-Cl5,1.794
C4-C6,1.527
C6-C7,1.504
C7:C8,1.396
C8:C9,1.391
C9:C10,1.391
C10:C11,1.390
C11:C12,1.391
C12:C7,1.395

angle,value (degrees)
C1-O2-C3,111.2
O2-C3-C4,107.5
C3-C4-Cl5,107.0
C3-C4-C6,114.0
Cl5-C4-C6,111.1
C4-C6-C7,114.5
C6-C7-C8,120.3
C6-C7-C12,121.0
C8-C7-C12,118.7
C7-C8-C9,120.8
C8-C9-C10,120.1
C9-C10-C11,119.6
C10-C11-C12,120.2
C11-C12-C7,120.7